Enthalpies of isomers (calculated, isolated molecules, 298.15 K)

**C7H7NO (±0.19 kcal/mol)**

isomer	relative enthalpy (kcal/mol)
CC#C/C=C\C=N/C=O	2.1
CC#C/C=C/C=N\C=O	1.8
CC#C/C=C\C=N\C=O	1.1
CC#C/C=C/C=N/C=O	0.0

**C7H7N5O3S2 (±0.7 kcal/mol)**

isomer	relative enthalpy (kcal/mol)
NS(=O)(=O)[C@](O)(c1ccccn1)c1nnsn1	0.0
COc1csc(NS(=O)(=O)c2cnnnc2)n1	51.2

**C11H18 (±0.2 kcal/mol)**

isomer	relative enthalpy (kcal/mol)
C#CC[C@H]1CC[C@@H]1C(C)(C)C	0.0
C#CC[C@H]1CC[C@H]1C(C)(C)C	3.8

**C18H28N2O (±0.3 kcal/mol)**

isomer	relative enthalpy (kcal/mol)
C[C@](COC1CCCCC1)(c1ccccc1)[C@H]1CNCN1	0.0
C[C@](COC1CCCCC1)(c1ccccc1)[C@@H]1CNCN1	2.5